Computed tautomers (gas phase, 298.15 K, ±1.5 to 4 kJ/mol)

tautomer A	tautomer B	ΔH (A to B) (kJ/mol)	ΔG (A to B) (kJ/mol)
C=C(O)NC(Br)CC	CCC(Br)NC(C)=O	-93.0	-96.8
CCC(Br)N=C(C)O	CCC(Br)NC(C)=O	-48.6	-52.3
CC(C)n1c(O)cc(O)nc1=O	CC(C)N1C(=O)CC(=O)NC1=O	-87.3	-90.8
CC(C)N1C(=O)CC(=O)N=C1O	CC(C)N1C(=O)CC(=O)NC1=O	-79.1	-80.7
CC(C)N1C(=O)CC(O)=NC1=O	CC(C)N1C(=O)CC(=O)NC1=O	-58.0	-59.0
CC(C)n1c(O)cc(=O)nc1O	CC(C)N1C(=O)CC(=O)NC1=O	-125.0	-127.8
O=S(=O)(CCl)C1(B(O)O)CCCc2ncc(C(O)=NC(F)F)nc21	O=C(NC(F)F)c1cnc2c(n1)C(B(O)O)(S(=O)(=O)CCl)CCC2	-51.7	-53.1
O=C(NC(F)F)C1C=NC2=CCCC(B(O)O)(S(=O)(=O)CCl)C2=N1	O=C(NC(F)F)c1cnc2c(n1)C(B(O)O)(S(=O)(=O)CCl)CCC2	-106.9	-106.9
O=S(=O)(CCl)C1(B(O)O)CCC=C2NC=C(C(O)=NC(F)F)N=C21	O=C(NC(F)F)c1cnc2c(n1)C(B(O)O)(S(=O)(=O)CCl)CCC2	-123.3	-122.8
O=S(=O)(CCl)C1(B(O)O)CCC=c2ncc(=C(O)NC(F)F)nc21	O=C(NC(F)F)c1cnc2c(n1)C(B(O)O)(S(=O)(=O)CCl)CCC2	-129.8	-131.0